Enthalpies of homolysis, calculated (gas phase, 298.15 K, some bonds left out, from a machine-learned potential, ±2 kJ/mol)

C=CCC=CC(=O)CN(C)C:

bond: radicals formed; enthalpy of homolysis (kJ/mol)
C-H: [CH]=CCC=CC(=O)CN(C)C + [H] (hydrogen atom); 466
C-H: C=CCC=[C]C(=O)CN(C)C + [H] (hydrogen atom); 459
C-H: C=[C]CC=CC(=O)CN(C)C + [H] (hydrogen atom); 453
C-H: C=CC[C]=CC(=O)CN(C)C + [H] (hydrogen atom); 451
C-C: [CH]=CCC=C + CN(C)C[C]=O; 399
C-H: [CH2]N(C)CC(=O)C=CCC=C + [H] (hydrogen atom); 389
C-C: [CH2]C=C (allyl radical) + [CH]=CC(=O)CN(C)C; 363
C-C: [CH]=C (vinyl radical) + [CH2]C=CC(=O)CN(C)C; 345
C-N: C=CCC=CC(=O)C[N]C + [CH3] (methyl radical); 331
C-H: C=CCC=CC(=O)[CH]N(C)C + [H] (hydrogen atom); 320
C-H: C=C[CH]C=CC(=O)CN(C)C + [H] (hydrogen atom); 312
C-C: C=CCC=C[C]=O + [CH2]N(C)C; 311
C-N: [CH2]C(=O)C=CCC=C + C[N]C; 308

FC(F)C1CCN1:

C-F: [F] (fluorine atom) + F[CH]C1CCN1; 507
C-H: F[C](F)C1CCN1 + [H] (hydrogen atom); 427
C-H: FC(F)C1[CH]CN1 + [H] (hydrogen atom); 427
N-H: FC(F)C1CC[N]1 + [H] (hydrogen atom); 402
C-H: FC(F)[C]1CCN1 + [H] (hydrogen atom); 397
C-H: FC(F)C1C[CH]N1 + [H] (hydrogen atom); 396
C-C: F[CH]F + [CH]1CCN1; 389

CC(=O)CCC(O)(O)O:

O-H: CC(=O)CCC([O])(O)O + [H] (hydrogen atom); 467
C-O: CC(=O)CC[C](O)O + [OH] (hydroxyl radical); 432
C-H: CC(=O)C[CH]C(O)(O)O + [H] (hydrogen atom); 421
C-H: [CH2]C(=O)CCC(O)(O)O + [H] (hydrogen atom); 404
C-C: [CH2]CC(C)=O + O[C](O)O; 393
C-H: CC(=O)[CH]CC(O)(O)O + [H] (hydrogen atom); 385
C-C: [CH2]C(C)=O + [CH2]C(O)(O)O; 377
C-C: [CH3] (methyl radical) + O=[C]CCC(O)(O)O; 365
C-C: C[C]=O (acetyl radical) + [CH2]CC(O)(O)O; 363

CC(CCCc1ccccc1)[N+](=O)[O-]:

C-H: CC(CCCc1cc[c]cc1)[N+](=O)[O-] + [H] (hydrogen atom); 473
C-H: CC(CCCc1c[c]ccc1)[N+](=O)[O-] + [H] (hydrogen atom); 471
C-H: CC(CCCc1[c]cccc1)[N+](=O)[O-] + [H] (hydrogen atom); 470
C-C: [CH2]CCC(C)[N+](=O)[O-] + [c]1ccccc1 (phenyl radical); 433
C-H: [CH2]C(CCCc1ccccc1)[N+](=O)[O-] + [H] (hydrogen atom); 432
C-H: CC([CH]CCc1ccccc1)[N+](=O)[O-] + [H] (hydrogen atom); 415
C-H: CC(C[CH]Cc1ccccc1)[N+](=O)[O-] + [H] (hydrogen atom); 414
C-H: C[C](CCCc1ccccc1)[N+](=O)[O-] + [H] (hydrogen atom); 391
C-C: [CH2]C(C)[N+](=O)[O-] + [CH2]Cc1ccccc1; 386
C-H: CC(CC[CH]c1ccccc1)[N+](=O)[O-] + [H] (hydrogen atom); 369
C-C: [CH3] (methyl radical) + O=[N+]([O-])[CH]CCCc1ccccc1; 369
C-C: C[CH][N+](=O)[O-] + [CH2]CCc1ccccc1; 367
C-C: [CH2]CC(C)[N+](=O)[O-] + [CH2]c1ccccc1 (benzyl radical); 328
C-N: C[CH]CCCc1ccccc1 + O=[N+][O-]; 265

CC(=O)NCCC(CC(F)(F)F)C(=O)O:

C-F: CC(=O)NCCC(C[C](F)F)C(=O)O + [F] (fluorine atom); 534
O-H: CC(=O)NCCC(CC(F)(F)F)C([O])=O + [H] (hydrogen atom); 462
C-O: CC(=O)NCCC([C]=O)CC(F)(F)F + [OH] (hydroxyl radical); 461
N-H: CC(=O)[N]CCC(CC(F)(F)F)C(=O)O + [H] (hydrogen atom); 458
C-H: CC(=O)NCCC([CH]C(F)(F)F)C(=O)O + [H] (hydrogen atom); 432
C-C: [CH2]C(CCNC(C)=O)C(=O)O + F[C](F)F; 423
C-H: CC(=O)NC[CH]C(CC(F)(F)F)C(=O)O + [H] (hydrogen atom); 421
C-H: [CH2]C(=O)NCCC(CC(F)(F)F)C(=O)O + [H] (hydrogen atom); 416
C-N: C[C]=O (acetyl radical) + [NH]CCC(CC(F)(F)F)C(=O)O; 410
C-N: CC([NH])=O + [CH2]CC(CC(F)(F)F)C(=O)O; 407
C-H: CC(=O)N[CH]CC(CC(F)(F)F)C(=O)O + [H] (hydrogen atom); 396
C-H: CC(=O)NCC[C](CC(F)(F)F)C(=O)O + [H] (hydrogen atom); 388
C-C: CC(=O)NCC[CH]CC(F)(F)F + O=[C]O; 380
C-C: [CH3] (methyl radical) + O=[C]NCCC(CC(F)(F)F)C(=O)O; 373
C-C: [CH2]NC(C)=O + [CH2]C(CC(F)(F)F)C(=O)O; 359
C-C: [CH2]CNC(C)=O + O=C(O)[CH]CC(F)(F)F; 358
C-C: CC(=O)NCC[CH]C(=O)O + [CH2]C(F)(F)F; 355

CC(=O)C1CCCC(Br)O1:

C-H: CC(=O)C1[CH]CCC(Br)O1 + [H] (hydrogen atom); 419
C-H: CC(=O)C1C[CH]CC(Br)O1 + [H] (hydrogen atom); 418
C-H: CC(=O)C1CCC[C](Br)O1 + [H] (hydrogen atom); 411
C-H: [CH2]C(=O)C1CCCC(Br)O1 + [H] (hydrogen atom); 401
C-C: [CH3] (methyl radical) + O=[C]C1CCCC(Br)O1; 361
C-H: CC(=O)[C]1CCCC(Br)O1 + [H] (hydrogen atom); 360
C-C: C[C]=O (acetyl radical) + BrC1CCC[CH]O1; 341
C-Br: CC(=O)C1CCC[CH]O1 + [Br] (bromine atom); 297

C=CC=CC(F)(F)F:

C-C: [CH]=C (vinyl radical) + [CH]=CC(F)(F)F; 493
C-H: C=CC=[C]C(F)(F)F + [H] (hydrogen atom); 478
C-H: [CH]=CC=CC(F)(F)F + [H] (hydrogen atom); 469
C-F: C=CC=C[C](F)F + [F] (fluorine atom); 462
C-C: [CH]=CC=C + F[C](F)F; 462
C-H: C=C[C]=CC(F)(F)F + [H] (hydrogen atom); 432
C-H: C=[C]C=CC(F)(F)F + [H] (hydrogen atom); 425

COC(CB(O)O)OC:

B-O: COC(C[B]O)OC + [OH] (hydroxyl radical); 631
O-H: COC(CB([O])O)OC + [H] (hydrogen atom); 484
C-B: [CH2]C(OC)OC + O[B]O; 451
C-H: COC([CH]B(O)O)OC + [H] (hydrogen atom); 407
C-H: [CH2]OC(CB(O)O)OC + [H] (hydrogen atom); 404
C-H: CO[C](CB(O)O)OC + [H] (hydrogen atom); 401
C-O: C[O] (methoxy radical) + CO[CH]CB(O)O; 373
C-C: CO[CH]OC + [CH2]B(O)O; 367
C-O: [CH3] (methyl radical) + COC([O])CB(O)O; 345